# Conformers (computed, isolated molecules, atoms numbered as in the SMILES, hydrogens last, ±0.4 kJ/mol)

## Sc1cccc(/C=C/N2CCC[C@H]3CCS[C@@H]32)c1Cl

| conformer | shape | energy above the lowest (kJ/mol) |
| --- | --- | --- |
| 1 | H20-S1-C2-C3 -180°; C5-C6-C7-C8 29°; C7-C8-N9-C10 -154° | 0.00 |
| 2 | H20-S1-C2-C3 -180°; C5-C6-C7-C8 -30°; C7-C8-N9-C10 -160° | 1.67 |
| 3 | H20-S1-C2-C3 -176°; C5-C6-C7-C8 -30°; C7-C8-N9-C10 12° | 8.29 |
| 4 | H20-S1-C2-C3 177°; C5-C6-C7-C8 26°; C7-C8-N9-C10 2° | 8.64 |
| 5 | H20-S1-C2-C3 -177°; C5-C6-C7-C8 24°; C7-C8-N9-C10 13° | 8.67 |

## NCN(C=O)CCCl

| conformer | shape | energy above the lowest (kJ/mol) |
| --- | --- | --- |
| 1 | H9-N1-C2-N3 54°; N1-C2-N3-C4 -104°; C2-N3-C4-O5 178°; C2-N3-C6-C7 108°; N3-C6-C7-Cl8 -64° | 0.00 |
| 2 | H9-N1-C2-N3 -60°; N1-C2-N3-C4 101°; C2-N3-C4-O5 178°; C2-N3-C6-C7 113°; N3-C6-C7-Cl8 -71° | 0.77 |
| 3 | H9-N1-C2-N3 -53°; N1-C2-N3-C4 -68°; C2-N3-C4-O5 -3°; C2-N3-C6-C7 -63°; N3-C6-C7-Cl8 -61° | 2.19 |
| 4 | H9-N1-C2-N3 -55°; N1-C2-N3-C4 105°; C2-N3-C4-O5 -179°; C2-N3-C6-C7 -100°; N3-C6-C7-Cl8 177° | 3.98 |
| 5 | H9-N1-C2-N3 77°; N1-C2-N3-C4 -115°; C2-N3-C4-O5 179°; C2-N3-C6-C7 -100°; N3-C6-C7-Cl8 180° | 4.13 |

## C#CCCC(=O)N(C)CCl

| conformer | shape | energy above the lowest (kJ/mol) |
| --- | --- | --- |
| 1 | C2-C3-C4-C5 180°; C3-C4-C5-O6 0°; C4-C5-N7-C8 172°; C5-N7-C9-Cl10 82° | 0.00 |
| 2 | C2-C3-C4-C5 -70°; C3-C4-C5-O6 -76°; C4-C5-N7-C8 171°; C5-N7-C9-Cl10 85° | 3.67 |
| 3 | C2-C3-C4-C5 -72°; C3-C4-C5-O6 -11°; C4-C5-N7-C8 -171°; C5-N7-C9-Cl10 -84° | 5.67 |
| 4 | C2-C3-C4-C5 -74°; C3-C4-C5-O6 -11°; C4-C5-N7-C8 15°; C5-N7-C9-Cl10 -88° | 7.02 |
| 5 | C2-C3-C4-C5 -69°; C3-C4-C5-O6 -73°; C4-C5-N7-C8 7°; C5-N7-C9-Cl10 -97° | 7.43 |